**Calculated effects of one substituent (isolated molecules, 298.15 K, machine-learned potential, ±2 kJ/mol)**

Addition of hydrogen cyanide to the carbonyl group with C#N:

substituent: molecule | product | reaction enthalpy (kJ/mol)
- fluoromethyl: O=C(CCF)COC(F)(F)F | N#CC(O)(CCF)COC(F)(F)F | -54
- isopropenyl: C=C(C)CC(=O)COC(F)(F)F | C=C(C)CC(O)(C#N)COC(F)(F)F | -52
- hydroxy: O=C(CO)COC(F)(F)F | N#CC(O)(CO)COC(F)(F)F | -49
- methylsulfonyl: CS(=O)(=O)CC(=O)COC(F)(F)F | CS(=O)(=O)CC(O)(C#N)COC(F)(F)F | -46
- H: CC(=O)COC(F)(F)F | CC(O)(C#N)COC(F)(F)F | -44

Bond dissociation enthalpy:

substituent: molecule | product | bond dissociation enthalpy (kJ/mol)
- cyclopropyl: O=C(NCc1ccccc1)NCC1CC1 | O=[C]NCC1CC1 + [NH]Cc1ccccc1 | 395
- aminomethyl: NCCNC(=O)NCc1ccccc1 | NCCN[C]=O + [NH]Cc1ccccc1 | 395
- trifluoromethyl: O=C(NCc1ccccc1)NCC(F)(F)F | O=[C]NCC(F)(F)F + [NH]Cc1ccccc1 | 402
- cyano: N#CCNC(=O)NCc1ccccc1 | N#CCN[C]=O + [NH]Cc1ccccc1 | 405
- bromo: O=C(NCBr)NCc1ccccc1 | O=[C]NCBr + [NH]Cc1ccccc1 | 407

Oxime formation with NO:

substituent: molecule | product | reaction enthalpy (kJ/mol)
- carboxy: O=C(O)CC(=O)c1cccc(C(F)(F)F)c1 | O=C(O)CC(=NO)c1cccc(C(F)(F)F)c1 + O | -49
- cyano: N#CCC(=O)c1cccc(C(F)(F)F)c1 | N#CCC(=NO)c1cccc(C(F)(F)F)c1 + O | -47
- fluoro: O=C(CF)c1cccc(C(F)(F)F)c1 | ON=C(CF)c1cccc(C(F)(F)F)c1 + O | -47
- acetoxy: CC(=O)OCC(=O)c1cccc(C(F)(F)F)c1 | CC(=O)OCC(=NO)c1cccc(C(F)(F)F)c1 + O | -45
- aminomethyl: NCCC(=O)c1cccc(C(F)(F)F)c1 | NCCC(=NO)c1cccc(C(F)(F)F)c1 + O | -39